Computed electron affinities of radicals (gas phase, 298.15 K, machine-learned potential, ±0.6 kcal/mol)

radical	anion	electron affinity (kcal/mol)
[NH]Cc1cc2ccc(C(=O)O)cc2o1	[NH-]Cc1cc2ccc(C(=O)O)cc2o1	33.5
NCc1cc2ccc(C([O])=O)cc2o1	NCc1cc2ccc(C(=O)[O-])cc2o1	84.3
[NH]Cc1cc2ccc(C=O)cc2o1	[NH-]Cc1cc2ccc(C=O)cc2o1	34.4
[NH]Cc1cc2ccc(Cc3ccccc3)cc2o1	[NH-]Cc1cc2ccc(Cc3ccccc3)cc2o1	27.5
[NH]Cc1cc2ccc(F)cc2o1	[NH-]Cc1cc2ccc(F)cc2o1	29.8
[NH]Cc1cc2ccc(S)cc2o1	[NH-]Cc1cc2ccc(S)cc2o1	29.3
NCc1cc2ccc([S])cc2o1	NCc1cc2ccc([S-])cc2o1	55.2
[NH]Cc1cc2ccccc2o1	[NH-]Cc1cc2ccccc2o1	27.8